Calculated positions (Å), relaxed molecules. Atoms in the order of the SMILES, hydrogens last

## CC(C)CO/C=C/O

Bonds of each atom but hydrogen, with their lengths:
C1: C2 1.523, H9 1.089, H10 1.091, H11 1.090
C2: C1 1.523, C3 1.522, C4 1.514, H12 1.093
C3: C2 1.522, H13 1.088, H14 1.090, H15 1.092
C4: C2 1.514, O5 1.416, H16 1.097, H17 1.095
O5: C4 1.416, C6 1.362
C6: O5 1.362, C7 1.336, H18 1.082
C7: C6 1.336, O8 1.373, H19 1.076
O8: C7 1.373, H20 0.960

Angles: C1–C2–C3 111°, C1–C2–C4 109°, C3–C2–C4 111°, C2–C4–O5 109°, C4–O5–C6 116°, O5–C6–C7 127°, C6–C7–O8 124°

atom x y z
C1 -1.060 -0.773 2.179
C2 -0.493 -1.109 0.806
C3 0.790 -1.919 0.922
C4 -0.260 0.174 0.036
O5 0.168 -0.151 -1.274
C6 0.432 0.909 -2.087
C7 0.325 2.205 -1.781
O8 0.608 3.225 -2.656
H9 -1.266 -1.682 2.743
H10 -0.346 -0.182 2.755
H11 -1.987 -0.205 2.104
H12 -1.232 -1.692 0.250
H13 1.197 -2.153 -0.059
H14 0.611 -2.852 1.456
H15 1.542 -1.354 1.477
H16 0.507 0.781 0.533
H17 -1.180 0.766 -0.019
H18 0.755 0.585 -3.068
H19 0.007 2.578 -0.823
H20 0.884 2.851 -3.496

## O=C1OC[C@@H](c2ccc([N+](=O)[O-])cc2)[C@@H]1Cl

Bonds of each atom but hydrogen, with their lengths:
O1: C2 1.191
C2: O1 1.191, O3 1.353, C15 1.525
O3: C2 1.353, C4 1.438
C4: O3 1.438, C5 1.531, H17 1.086, H18 1.088
C5: C4 1.531, C6 1.510, C15 1.527, H19 1.088
C6: C5 1.510, C7 1.396, C14 1.397
C7: C6 1.396, C8 1.388, H20 1.081
C8: C7 1.388, C9 1.386, H21 1.078
C9: C8 1.386, N10 1.469, C13 1.385
N10: C9 1.469, O11 1.221, O12 1.222
O11: N10 1.221
O12: N10 1.222
C13: C9 1.385, C14 1.389, H22 1.078
C14: C6 1.397, C13 1.389, H23 1.081
C15: C2 1.525, C5 1.527, Cl16 1.785, H24 1.084
Cl16: C15 1.785

Angles: O1–C2–O3 124°, O1–C2–C15 128°, O3–C2–C15 109°, C2–O3–C4 111°, O3–C4–C5 106°, C4–C5–C6 114°, C4–C5–C15 100°, C6–C5–C15 110°, C5–C6–C7 119°, C5–C6–C14 122°, C7–C6–C14 119°, C6–C7–C8 121°, C7–C8–C9 118°, C8–C9–N10 119°, C8–C9–C13 122°, N10–C9–C13 119°, C9–N10–O11 118°, C9–N10–O12 117°, O11–N10–O12 125°, C9–C13–C14 119°, C6–C14–C13 121°, C2–C15–C5 103°, C2–C15–Cl16 107°, C5–C15–Cl16 111°

atom x y z
O1 2.458 1.726 2.391
C2 1.486 1.922 1.731
O3 1.501 2.602 0.561
C4 0.186 2.643 -0.020
C5 -0.591 1.495 0.630
C6 -0.419 0.163 -0.060
C7 -1.475 -0.750 -0.032
C8 -1.356 -1.999 -0.625
C9 -0.159 -2.321 -1.246
N10 -0.023 -3.639 -1.880
O11 1.039 -3.896 -2.425
O12 -0.983 -4.393 -1.825
C13 0.911 -1.443 -1.289
C14 0.774 -0.197 -0.691
C15 0.057 1.468 2.012
Cl16 -0.683 2.679 3.095
H17 0.298 2.530 -1.094
H18 -0.265 3.606 0.209
H19 -1.651 1.730 0.705
H20 -2.403 -0.480 0.453
H21 -2.164 -2.712 -0.619
H22 1.825 -1.738 -1.779
H23 1.607 0.492 -0.721
H24 0.032 0.510 2.519

## COCOC(=O)OCB(O)O

Bonds of each atom but hydrogen, with their lengths:
C1: O2 1.420, H12 1.085, H13 1.090, H14 1.092
O2: C1 1.420, C3 1.368
C3: O2 1.368, O4 1.447, H15 1.085, H16 1.092
O4: C3 1.447, C5 1.330
C5: O4 1.330, O6 1.202, O7 1.333
O6: C5 1.202
O7: C5 1.333, C8 1.445
C8: O7 1.445, B9 1.581, H17 1.090, H18 1.090
B9: C8 1.581, O10 1.356, O11 1.356
O10: B9 1.356, H19 0.960
O11: B9 1.356, H20 0.962

Angles: C1–O2–C3 113°, O2–C3–O4 108°, C3–O4–C5 114°, O4–C5–O6 126°, O4–C5–O7 108°, O6–C5–O7 126°, C5–O7–C8 115°, O7–C8–B9 107°, C8–B9–O10 118°, C8–B9–O11 122°, O10–B9–O11 120°

atom x y z
C1 3.485 1.252 0.804
O2 2.448 1.917 1.510
C3 1.394 1.097 1.809
O4 0.701 0.798 0.575
C5 -0.305 -0.060 0.719
O6 -0.655 -0.572 1.749
O7 -0.861 -0.250 -0.478
C8 -1.977 -1.168 -0.499
B9 -2.581 -1.136 -1.960
O10 -3.612 -1.971 -2.238
O11 -2.100 -0.298 -2.912
H12 4.296 1.964 0.696
H13 3.144 0.934 -0.181
H14 3.833 0.383 1.366
H15 0.719 1.634 2.468
H16 1.707 0.151 2.255
H17 -1.633 -2.163 -0.216
H18 -2.711 -0.865 0.248
H19 -3.920 -1.876 -3.142
H20 -1.371 0.231 -2.575